Calculated conformers (isolated molecules, atoms numbered as in the SMILES, hydrogens last, ±0.1 kcal/mol)

c1ccc2c(Sc3cnccn3)cccc2c1

conformer: shape, ΔE (kcal/mol)
1: C4-C5-S6-C7 -76°; C5-S6-C7-C8 -7°, 0.00
2: C4-C5-S6-C7 73°; C5-S6-C7-C8 -173°, 0.51
3: C4-C5-S6-C7 -71°; C5-S6-C7-C8 170°, 0.53

c1ccc2c(Sc3cncnc3)cccc2c1

1: C4-C5-S6-C7 -69°; C5-S6-C7-C8 164°, 0.00
2: C4-C5-S6-C7 66°; C5-S6-C7-C8 -151°, 0.09

c1ccc2c(c1)C[C@@H]1CC[C@@H]1C2

1: differs in other angles, 0.00
2: differs in other angles, 1.39

c1ccc2c(c1)C[C@H]1CCC[C@H]1S2

1: differs in other angles, 0.00
2: differs in other angles, 1.31
3: differs in other angles, 2.04

c1ccc2c(c1)C[C@H]1CCCC[C@@H]1C2

1: C7 on C8 equatorial; C14 on C13 equatorial, 0.00
2: differs in other angles, 6.22

c1ccc2c(c1)C[C@H]1CCCC[C@H]21

1: C7 on C8 equatorial; C4 on C13 equatorial, 0.00
2: differs in other angles, 5.06